Enthalpies of isomers of C11H20F3N3O3S (calculated, gas phase, 298.15 K, ±0.3 kcal/mol)

isomer: enthalpy above the lowest of these (kcal/mol)
- CCS[C@]1(CN)C[C@H](OC)[C@](N)(OC(F)(F)F)[C@H]1C(N)=O: 0.0
- CCS[C@]1(CN)C[C@@H](OC)[C@](N)(OC(F)(F)F)[C@H]1C(N)=O: 1.4
- CCS[C@]1(CN)C[C@H](OC)[C@@](N)(OC(F)(F)F)[C@H]1C(N)=O: 2.9
- CCS[C@]1(CN)C[C@@H](OC)[C@](N)(OC(F)(F)F)[C@@H]1C(N)=O: 4.2